**Calculated conformers (gas phase, atoms numbered as in the SMILES, hydrogens last, ±0.1 kcal/mol)**

**O=C(N[C@@H]1CCC[C@@H]2CSCC[C@H]2C1)c1ccc2ccncc2c1**

conformer  shape                                                    energy above the lowest (kcal/mol)
1          O1-C2-N3-C4 -1°; C2-N3-C4-C5 -159°; O1-C2-C15-C16 24°    0.00
2          O1-C2-N3-C4 1°; C2-N3-C4-C5 -79°; O1-C2-C15-C16 -25°     0.26
3          O1-C2-N3-C4 -2°; C2-N3-C4-C5 -158°; O1-C2-C15-C16 -157°  0.42
4          O1-C2-N3-C4 3°; C2-N3-C4-C5 -80°; O1-C2-C15-C16 158°     0.67
5          O1-C2-N3-C4 3°; C2-N3-C4-C5 -155°; O1-C2-C15-C16 161°    1.01

**O=C(N[C@@H]1CCC[C@H]2CSCC[C@@H]2C1)c1ccc2ccncc2c1**

conformer  shape                                                                                              energy above the lowest (kcal/mol)
1          O1-C2-N3-C4 3°; C2-N3-C4-C5 -161°; O1-C2-C15-C16 -23°; C7 on C8 equatorial; C14 on C13 equatorial  0.00
2          O1-C2-N3-C4 3°; C2-N3-C4-C5 -80°; O1-C2-C15-C16 156°; C7 on C8 equatorial; C14 on C13 equatorial   1.45
3          O1-C2-N3-C4 0°; C2-N3-C4-C5 70°; O1-C2-C15-C16 25°; C7 on C8 equatorial; C14 on C13 equatorial     2.27
4          O1-C2-N3-C4 -1°; C2-N3-C4-C5 60°; O1-C2-C15-C16 -25°; C7 on C8 equatorial; C14 on C13 equatorial   2.97
5          O1-C2-N3-C4 0°; C2-N3-C4-C5 58°; O1-C2-C15-C16 -25°; C7 on C8 equatorial; C14 on C13 equatorial    3.72

**O=C(N[C@@H]1CCC[C@H]2CSCC[C@H]2C1)c1ccc2ccncc2c1**

conformer  shape                                                                                         energy above the lowest (kcal/mol)
1          O1-C2-N3-C4 0°; C2-N3-C4-C5 -164°; O1-C2-C15-C16 26°; C7 on C8 axial; C14 on C13 equatorial   0.00
2          O1-C2-N3-C4 -1°; C2-N3-C4-C5 -160°; O1-C2-C15-C16 23°; C7 on C8 axial; C14 on C13 equatorial  0.44
3          O1-C2-N3-C4 -3°; C2-N3-C4-C5 -85°; O1-C2-C15-C16 -26°; C7 on C8 equatorial; C14 on C13 axial  1.97
4          O1-C2-N3-C4 -3°; C2-N3-C4-C5 59°; O1-C2-C15-C16 24°; C7 on C8 axial; C14 on C13 equatorial    2.68
5          O1-C2-N3-C4 0°; C2-N3-C4-C5 60°; O1-C2-C15-C16 -26°; C7 on C8 axial; C14 on C13 equatorial    2.70

**CC(C)(C)C[Si](C)(C)N(c1cnsc1)[C@@H]([C@@H]1CCN1)C(C)(C)C**

conformer  shape                                                                                                energy above the lowest (kcal/mol)
1          C1-C2-C5-Si6 -50°; C2-C5-Si6-C7 -37°; C5-Si6-N9-C10 160°; Si6-N9-C10-C11 52°; Si6-N9-C15-C16 109°    0.00
2          C1-C2-C5-Si6 -57°; C2-C5-Si6-C7 58°; C5-Si6-N9-C10 71°; Si6-N9-C10-C11 -124°; Si6-N9-C15-C16 110°    0.57
3          C1-C2-C5-Si6 159°; C2-C5-Si6-C7 178°; C5-Si6-N9-C10 47°; Si6-N9-C10-C11 -151°; Si6-N9-C15-C16 109°   2.06
4          C1-C2-C5-Si6 -49°; C2-C5-Si6-C7 -34°; C5-Si6-N9-C10 -164°; Si6-N9-C10-C11 120°; Si6-N9-C15-C16 -50°  2.19
5          C1-C2-C5-Si6 53°; C2-C5-Si6-C7 146°; C5-Si6-N9-C10 173°; Si6-N9-C10-C11 23°; Si6-N9-C15-C16 122°     2.57

**CC(C)(C)C[Si](C)(C)N(c1cnsc1)[C@@H]([C@H]1CCN1)C(C)(C)C**

conformer  shape                                                                                                 energy above the lowest (kcal/mol)
1          C1-C2-C5-Si6 50°; C2-C5-Si6-C7 40°; C5-Si6-N9-C10 42°; Si6-N9-C10-C11 66°; Si6-N9-C15-C16 114°        0.00
2          C1-C2-C5-Si6 -168°; C2-C5-Si6-C7 -42°; C5-Si6-N9-C10 -68°; Si6-N9-C10-C11 72°; Si6-N9-C15-C16 105°    0.04
3          C1-C2-C5-Si6 -169°; C2-C5-Si6-C7 -41°; C5-Si6-N9-C10 164°; Si6-N9-C10-C11 -112°; Si6-N9-C15-C16 107°  0.14
4          C1-C2-C5-Si6 48°; C2-C5-Si6-C7 -57°; C5-Si6-N9-C10 31°; Si6-N9-C10-C11 49°; Si6-N9-C15-C16 120°       0.36
5          C1-C2-C5-Si6 -60°; C2-C5-Si6-C7 -47°; C5-Si6-N9-C10 28°; Si6-N9-C10-C11 51°; Si6-N9-C15-C16 114°      0.45

**N#CCC=C=CC(=O)O**

conformer  shape                                                 energy above the lowest (kcal/mol)
1          C2-C3-C4-C5 -124°; C5-C6-C7-O8 1°; C6-C7-O9-H14 180°  0.00
2          C2-C3-C4-C5 121°; C5-C6-C7-O8 178°; C6-C7-O9-H14 -1°  3.36
3          C2-C3-C4-C5 119°; C5-C6-C7-O8 -176°; C6-C7-O9-H14 2°  3.65